# Reaction energies (computed, isolated molecules, 298.15 K, ±0.4 to 0.9 kcal/mol)

reaction: type | ΔH (kcal/mol) | Gibbs energy of reaction (kcal/mol)
- COCC(F)Cl + methane (C) = CC(F)Cl + dimethyl ether (COC): exchange of groups with methane | 2.7 | 1.4
- COCC(F)Cl = COC=CF + hydrogen chloride (Cl): loss of hydrogen chloride | 16.2 | 6.1
- COCC(F)Cl + water (O) = COCC(O)F + hydrogen chloride (Cl): exchange of chlorine for hydroxyl | -4.4 | -3.5
- COCC(F)Cl + chlorine (ClCl) = COCC(F)(Cl)Cl + hydrogen chloride (Cl): chlorination of a saturated carbon | -26.5 | -25.6
- COCC(F)Cl + methane (C) = CCOC + FCCl: exchange of groups with methane | 5.8 | 3.8
- COCC(F)Cl + chlorine (ClCl) = COC(Cl)C(F)Cl + hydrogen chloride (Cl): chlorination of a saturated carbon | -31.2 | -30.5
- OCC#CCc1ccccc1 = O=CC#CCc1ccccc1 + hydrogen ([H][H]): loss of hydrogen from the alcohol | 18.0 | 9.3
- OCC#CCc1ccccc1 + nitric acid (O[N+](=O)[O-]) = O=[N+]([O-])c1cccc(CC#CCO)c1 + water (O): nitration of the aromatic ring with nitric acid | -30.3 | -28.7
- OCC#CCc1ccccc1 + methane (C) = propargylbenzene (C#CCc1ccccc1) + ethanol (CCO): exchange of groups with methane | 3.9 | 2.4
- OCC#CCc1ccccc1 + hydrogen ([H][H]) = OCC=CCc1ccccc1: hydrogenation of the C#C bond to C=C | -41.9 | -32.4
- OCC#CCc1ccccc1 + nitric acid (O[N+](=O)[O-]) = O=[N+]([O-])c1ccc(CC#CCO)cc1 + water (O): nitration of the aromatic ring with nitric acid | -30.5 | -28.9
- OCC#CCc1ccccc1 + chlorine (ClCl) = OC(Cl)C#CCc1ccccc1 + hydrogen chloride (Cl): chlorination of a saturated carbon | -31.0 | -29.9
- OCC#CCc1ccccc1 + chlorine (ClCl) = OCC#CCc1ccc(Cl)cc1 + hydrogen chloride (Cl): chlorination of the aromatic ring | -29.3 | -28.6
- OCC#CCc1ccccc1 + methane (C) = hydroxymethylacetylene (C#CCO) + ethylbenzene (CCc1ccccc1): exchange of groups with methane | 5.5 | 3.9
- CC(=O)NCC#CCc1ccccc1 + chlorine (ClCl) = CC(=O)NCC#CC(Cl)c1ccccc1 + hydrogen chloride (Cl): chlorination of a saturated carbon | -26.4 | -25.8
- CC(=O)NCC#CCc1ccccc1 + nitric acid (O[N+](=O)[O-]) = CC(=O)NCC#CCc1ccccc1[N+](=O)[O-] + water (O): nitration of the aromatic ring with nitric acid | -30.3 | -27.6
- CC(=O)NCC#CCc1ccccc1 + chlorine (ClCl) = CC(=O)NCC#CCc1ccccc1Cl + hydrogen chloride (Cl): chlorination of the aromatic ring | -30.9 | -29.4
- CC(=O)NCC#CCc1ccccc1 + chlorine (ClCl) = O=C(CCl)NCC#CCc1ccccc1 + hydrogen chloride (Cl): chlorination of a saturated carbon | -26.2 | -24.4
- CC(=O)NCC#CCc1ccccc1 + methane (C) = propargylbenzene (C#CCc1ccccc1) + CCNC(C)=O: exchange of groups with methane | 4.5 | 2.3
- CC(=O)NCC#CCc1ccccc1 + hydrogen ([H][H]) = CC(=O)NCC=CCc1ccccc1: hydrogenation of the C#C bond to C=C | -41.3 | -31.8
- CC(=O)NCC#CCc1ccccc1 + nitric acid (O[N+](=O)[O-]) = CC(=O)NCC#CCc1ccc([N+](=O)[O-])cc1 + water (O): nitration of the aromatic ring with nitric acid | -31.8 | -29.6
- CC(=O)NCC#CCc1ccccc1 + water (O) = acetic acid (CC(=O)O) + NCC#CCc1ccccc1: hydrolysis of the C(=O)-N bond | 5.1 | 3.5
- ON=C(Cl)CCCl + water (O) = OCCC(Cl)=NO + hydrogen chloride (Cl): exchange of chlorine for hydroxyl | 4.9 | 5.8
- ON=C(Cl)CCCl + chlorine (ClCl) = ON=C(Cl)CC(Cl)Cl + hydrogen chloride (Cl): chlorination of a saturated carbon | -26.4 | -25.8
- ON=C(Cl)CCCl + methane (C) = CC(Cl)=NO + chloroethane (CCCl): exchange of groups with methane | 1.1 | -1.0
- ON=C(Cl)CCCl = C=CC(Cl)=NO + hydrogen chloride (Cl): loss of hydrogen chloride | 12.2 | 1.9
- ON=C(Cl)CCCl + chlorine (ClCl) = ON=C(Cl)C(Cl)CCl + hydrogen chloride (Cl): chlorination of a saturated carbon | -26.9 | -26.2
- ON=C(Cl)CCCl + methane (C) = CCC(Cl)=NO + chloromethane (CCl): exchange of groups with methane | 3.3 | 1.8
- ON=C(Cl)CCCl + hydrogen ([H][H]) = ONC(Cl)CCCl: hydrogenation of the C=N bond | -17.2 | -8.2